**Conformers (computed, gas phase, atoms numbered as in the SMILES, hydrogens last, machine-learned potential, ±0.1 kcal/mol)**

O=C[C@H]1CNCN1

conformer	shape	ΔE (kcal/mol)
1	O1-C2-C3-C4 -104°; hydrogen bond N7-H···O1 2.19 Å	0.00
2	O1-C2-C3-C4 -118°	1.74
3	O1-C2-C3-C4 -118°; hydrogen bond N7-H···O1 2.17 Å	2.08
4	O1-C2-C3-C4 110°	2.23
5	O1-C2-C3-C4 23°	3.32

O=C[C@H]1CNc2c(/C=N/O)cc(C(=O)N[C@H]3CCNC3)nc21

conformer	shape	ΔE (kcal/mol)
1	O1-C2-C3-C4 6°; C6-C7-C8-N9 2°; C8-N9-O10-H29 180°; C11-C12-C13-O14 1°; C12-C13-N15-C16 -176°; hydrogen bond N5-H···N9 2.23 Å	0.00
2	O1-C2-C3-C4 11°; C6-C7-C8-N9 -1°; C8-N9-O10-H29 -178°; C11-C12-C13-O14 -2°; C12-C13-N15-C16 178°; hydrogen bond N5-H···N9 2.24 Å	0.50
3	O1-C2-C3-C4 5°; C6-C7-C8-N9 2°; C8-N9-O10-H29 179°; C11-C12-C13-O14 0°; C12-C13-N15-C16 -177°; hydrogen bond N5-H···N9 2.23 Å	1.25
4	O1-C2-C3-C4 127°; C6-C7-C8-N9 -2°; C8-N9-O10-H29 -178°; C11-C12-C13-O14 -1°; C12-C13-N15-C16 -179°; hydrogen bond N5-H···N9 2.24 Å	2.06
5	O1-C2-C3-C4 129°; C6-C7-C8-N9 -2°; C8-N9-O10-H29 -179°; C11-C12-C13-O14 -1°; C12-C13-N15-C16 -179°; hydrogen bond N5-H···N9 2.24 Å	2.17